## Conformers of C=C/C=C(/[SiH3])C(=O)C1CCC1 (computed, gas phase, atoms numbered as in the SMILES, hydrogens last, machine-learned potential, ±0.1 kcal/mol)

conformer: shape | ΔE (kcal/mol)
1: C1-C2-C3-C4 -179°; C3-C4-C6-O7 -35°; C4-C6-C8-C9 -71° | 0.00
2: C1-C2-C3-C4 179°; C3-C4-C6-O7 32°; C4-C6-C8-C9 171° | 0.27
3: C1-C2-C3-C4 179°; C3-C4-C6-O7 167°; C4-C6-C8-C9 -62° | 0.49